A distorted molecule: calculated positions (Å), relaxed positions (Å), forces (eV/Å, ±0.009) and work on the way back, half of force times distance (eV); atoms in the order of the SMILES, hydrogens last

## CC(C)[C@H]1C(=O)NC(=O)[C@@H]1c1ccc(C#N)cc1

32
positions, relaxed positions, forces, work
C 1.454 1.315 -2.703 1.424 1.325 -2.733 -1.479 0.295 -2.365 0.059
C 0.149 0.563 -2.393 0.154 0.555 -2.388 1.000 -0.014 0.013 0.003
C -0.936 1.518 -1.962 -0.961 1.497 -1.957 -1.245 -0.786 0.193 0.024
C 0.400 -0.522 -1.334 0.392 -0.522 -1.322 -1.157 0.464 0.213 0.006
C 1.390 -1.506 -1.763 1.444 -1.522 -1.777 3.233 -2.651 -1.666 0.120
O 1.479 -2.131 -2.830 1.486 -2.108 -2.827 -0.616 1.395 2.066 0.017
N 2.385 -1.663 -0.732 2.372 -1.651 -0.758 -2.794 1.468 -0.924 0.039
C 2.113 -0.820 0.362 2.138 -0.848 0.342 3.206 -2.209 0.737 0.064
O 2.840 -0.830 1.356 2.816 -0.814 1.335 -1.641 0.616 -1.263 0.038
C 0.905 -0.028 0.030 0.885 -0.022 0.051 -1.359 0.477 1.189 0.028
C -0.128 -0.138 1.174 -0.119 -0.132 1.167 0.612 0.462 -0.831 0.007
C -0.617 -1.379 1.517 -0.621 -1.380 1.541 -1.626 1.215 2.064 0.027
C -1.570 -1.497 2.567 -1.554 -1.492 2.558 1.223 -1.259 -1.263 0.012
C -1.979 -0.372 3.217 -2.001 -0.343 3.216 -1.022 0.702 0.407 0.021
C -2.970 -0.456 4.241 -2.973 -0.450 4.264 -0.756 -0.228 1.247 0.015
N -3.743 -0.542 5.112 -3.761 -0.536 5.109 0.625 0.110 -0.844 -0.004
C -1.528 0.880 2.832 -1.503 0.907 2.854 0.271 2.271 0.803 0.043
C -0.578 1.008 1.846 -0.564 1.005 1.836 0.203 -0.796 -0.488 0.005
H 1.225 2.040 -3.544 1.225 2.030 -3.538 0.326 -0.777 0.802 0.006
H 2.214 0.640 -3.078 2.221 0.659 -3.066 0.286 0.002 0.187 0.002
H 1.770 1.925 -1.906 1.790 1.902 -1.882 0.626 0.486 1.130 0.014
H -0.152 0.033 -3.304 -0.164 0.018 -3.284 -0.028 0.090 0.161 0.001
H -1.859 0.935 -1.696 -1.881 0.953 -1.735 0.608 0.582 -0.434 0.007
H -1.158 2.207 -2.781 -1.175 2.221 -2.742 -0.072 0.008 0.310 0.007
H -0.694 2.061 -1.052 -0.682 2.056 -1.062 0.263 0.229 -0.078 0.001
H -0.537 -1.095 -1.249 -0.536 -1.086 -1.196 0.114 0.234 0.325 0.010
H 3.143 -2.300 -0.858 3.167 -2.268 -0.820 0.434 -0.197 0.256 0.007
H 1.256 0.999 0.007 1.219 1.014 -0.016 -0.119 0.269 -0.222 0.007
H -0.285 -2.240 1.059 -0.274 -2.276 1.041 0.691 -1.707 -1.035 0.044
H -1.939 -2.481 2.869 -1.938 -2.458 2.851 0.129 0.422 -0.160 0.006
H -1.829 1.834 3.359 -1.848 1.792 3.370 0.064 -1.487 -0.525 0.028
H -0.170 1.962 1.576 -0.174 1.975 1.562 0.000 0.313 -0.005 0.002

Sum of the work: 0.666 eV. Energy above the relaxed shape: 0.668 eV